Conformers (computed, gas phase, atoms numbered as in the SMILES, hydrogens last, ±0.004 eV)

NCCOCCc1ccccc1:

{"conformer": "1", "shape": "H13-N1-C2-C3 57°; N1-C2-C3-O4 -65°; C2-C3-O4-C5 167°; C3-O4-C5-C6 -175°; O4-C5-C6-C7 63°", "relative_energy_ev": 0.000}
{"conformer": "2", "shape": "H13-N1-C2-C3 177°; N1-C2-C3-O4 -64°; C2-C3-O4-C5 176°; C3-O4-C5-C6 179°; O4-C5-C6-C7 -180°", "relative_energy_ev": 0.008}
{"conformer": "3", "shape": "H13-N1-C2-C3 -60°; N1-C2-C3-O4 65°; C2-C3-O4-C5 -177°; C3-O4-C5-C6 -175°; O4-C5-C6-C7 67°", "relative_energy_ev": 0.018}
{"conformer": "4", "shape": "H13-N1-C2-C3 63°; N1-C2-C3-O4 62°; C2-C3-O4-C5 -177°; C3-O4-C5-C6 -179°; O4-C5-C6-C7 -180°", "relative_energy_ev": 0.018}
{"conformer": "5", "shape": "H13-N1-C2-C3 -58°; N1-C2-C3-O4 -56°; C2-C3-O4-C5 -80°; C3-O4-C5-C6 160°; O4-C5-C6-C7 -64°", "relative_energy_ev": 0.030}

NCCOCCl:

{"conformer": "1", "shape": "H7-N1-C2-C3 -64°; N1-C2-C3-O4 65°; C2-C3-O4-C5 -171°; C3-O4-C5-Cl6 -71°", "relative_energy_ev": 0.000}
{"conformer": "2", "shape": "H7-N1-C2-C3 -61°; N1-C2-C3-O4 -64°; C2-C3-O4-C5 174°; C3-O4-C5-Cl6 -74°", "relative_energy_ev": 0.017}
{"conformer": "3", "shape": "H7-N1-C2-C3 55°; N1-C2-C3-O4 -62°; C2-C3-O4-C5 173°; C3-O4-C5-Cl6 71°", "relative_energy_ev": 0.020}
{"conformer": "4", "shape": "H7-N1-C2-C3 -169°; N1-C2-C3-O4 -177°; C2-C3-O4-C5 -176°; C3-O4-C5-Cl6 -72°", "relative_energy_ev": 0.063}
{"conformer": "5", "shape": "H7-N1-C2-C3 176°; N1-C2-C3-O4 -63°; C2-C3-O4-C5 -87°; C3-O4-C5-Cl6 -75°", "relative_energy_ev": 0.074}

14
NCCOCCl conformer 1, 0.000 eV
N 1.99 -0.34 0.61
C 0.89 0.48 1.11
C -0.15 0.65 0.04
O -0.70 -0.64 -0.23
C -1.51 -0.67 -1.33
Cl -3.09 0.17 -1.05
H 1.64 -1.26 0.39
H 2.70 -0.45 1.32
H 0.41 0.07 2.01
H 1.28 1.47 1.37
H -0.95 1.32 0.37
H 0.31 1.05 -0.87
H -1.76 -1.70 -1.54
H -1.07 -0.17 -2.19

14
NCCOCCl conformer 2, 0.017 eV
N 0.69 0.34 2.06
C 0.34 1.21 0.95
C -0.39 0.53 -0.19
O 0.50 -0.44 -0.75
C -0.07 -1.22 -1.71
Cl -1.21 -2.45 -1.02
H -0.14 -0.06 2.47
H 1.24 -0.43 1.72
H 1.25 1.66 0.56
H -0.29 2.02 1.32
H -0.67 1.25 -0.97
H -1.29 0.02 0.17
H -0.66 -0.65 -2.43
H 0.71 -1.79 -2.20

14
NCCOCCl conformer 3, 0.020 eV
N -1.49 -1.37 0.97
C -1.55 -0.13 0.20
C -0.27 0.23 -0.53
O 0.74 0.42 0.45
C 2.00 0.60 -0.08
Cl 2.19 2.21 -0.90
H -0.71 -1.33 1.62
H -1.32 -2.16 0.36
H -1.80 0.68 0.88
H -2.35 -0.21 -0.53
H 0.03 -0.57 -1.21
H -0.40 1.15 -1.11
H 2.71 0.60 0.73
H 2.24 -0.13 -0.84

14
NCCOCCl conformer 4, 0.063 eV
N -1.19 0.34 2.07
C -0.10 0.72 1.17
C -0.22 -0.11 -0.09
O 0.88 0.22 -0.93
C 0.85 -0.40 -2.15
Cl 1.19 -2.17 -2.05
H -1.24 0.99 2.84
H -1.02 -0.57 2.47
H -0.20 1.77 0.92
H 0.90 0.57 1.59
H -0.20 -1.17 0.15
H -1.16 0.11 -0.60
H 1.63 0.02 -2.77
H -0.13 -0.33 -2.63

NCCOCF:

{"conformer": "1", "shape": "H7-N1-C2-C3 62°; N1-C2-C3-O4 -64°; C2-C3-O4-C5 172°; C3-O4-C5-F6 70°", "relative_energy_ev": 0.000}
{"conformer": "2", "shape": "H7-N1-C2-C3 55°; N1-C2-C3-O4 -61°; C2-C3-O4-C5 173°; C3-O4-C5-F6 70°", "relative_energy_ev": 0.018}
{"conformer": "3", "shape": "H7-N1-C2-C3 -179°; N1-C2-C3-O4 58°; C2-C3-O4-C5 76°; C3-O4-C5-F6 -81°", "relative_energy_ev": 0.041}
{"conformer": "4", "shape": "H7-N1-C2-C3 74°; N1-C2-C3-O4 -79°; C2-C3-O4-C5 85°; C3-O4-C5-F6 -88°", "relative_energy_ev": 0.055}
{"conformer": "5", "shape": "H7-N1-C2-C3 72°; N1-C2-C3-O4 -178°; C2-C3-O4-C5 -177°; C3-O4-C5-F6 -70°", "relative_energy_ev": 0.064}

14
NCCOCF conformer 1, 0.000 eV
N 1.04 -1.43 -1.11
C 0.20 -0.28 -1.45
C 0.07 0.63 -0.26
O -0.62 -0.10 0.76
C -0.65 0.55 1.96
F -1.47 1.67 1.90
H 0.59 -1.95 -0.37
H 1.13 -2.05 -1.90
H -0.80 -0.55 -1.80
H 0.69 0.28 -2.26
H -0.49 1.53 -0.52
H 1.06 0.91 0.10
H 0.33 0.92 2.25
H -1.08 -0.13 2.69

14
NCCOCF conformer 2, 0.018 eV
N -2.00 0.86 0.42
C -0.65 1.38 0.28
C 0.35 0.44 -0.34
O 0.45 -0.71 0.50
C 1.22 -1.71 -0.02
F 2.55 -1.35 -0.04
H -1.97 -0.01 0.94
H -2.39 0.64 -0.49
H -0.29 1.67 1.27
H -0.69 2.29 -0.32
H 0.02 0.12 -1.34
H 1.33 0.91 -0.43
H 0.95 -1.94 -1.05
H 1.12 -2.58 0.63

14
NCCOCF conformer 3, 0.041 eV
N -0.56 1.20 -1.42
C 0.57 0.40 -1.00
C 0.76 0.55 0.50
O -0.39 0.16 1.25
C -0.60 -1.18 1.35
F -1.21 -1.69 0.21
H -0.71 1.10 -2.42
H -1.40 0.86 -0.97
H 1.48 0.78 -1.48
H 0.49 -0.66 -1.25
H 0.92 1.59 0.74
H 1.62 -0.04 0.83
H -1.29 -1.35 2.18
H 0.33 -1.73 1.48

14
NCCOCF conformer 4, 0.055 eV
N -1.31 -0.86 0.63
C -1.11 -0.27 -0.69
C 0.35 -0.17 -1.05
O 1.03 0.94 -0.44
C 1.52 0.74 0.82
F 0.55 1.05 1.78
H -1.06 -0.19 1.35
H -2.28 -1.09 0.77
H -1.57 -0.93 -1.42
H -1.57 0.72 -0.81
H 0.45 0.01 -2.12
H 0.86 -1.10 -0.79
H 1.81 -0.29 1.00
H 2.33 1.44 0.98

NCCOCO:

{"conformer": "1", "shape": "H7-N1-C2-C3 69°; N1-C2-C3-O4 76°; C2-C3-O4-C5 -80°; C3-O4-C5-O6 85°; O4-C5-O6-H15 -65°; hydrogen bond O6-H···N1 1.88 Å", "relative_energy_ev": 0.000}
{"conformer": "2", "shape": "H7-N1-C2-C3 61°; N1-C2-C3-O4 -64°; C2-C3-O4-C5 173°; C3-O4-C5-O6 68°; O4-C5-O6-H15 65°", "relative_energy_ev": 0.069}
{"conformer": "3", "shape": "H7-N1-C2-C3 61°; N1-C2-C3-O4 62°; C2-C3-O4-C5 -179°; C3-O4-C5-O6 68°; O4-C5-O6-H15 65°", "relative_energy_ev": 0.087}
{"conformer": "4", "shape": "H7-N1-C2-C3 174°; N1-C2-C3-O4 -62°; C2-C3-O4-C5 -87°; C3-O4-C5-O6 -70°; O4-C5-O6-H15 -62°", "relative_energy_ev": 0.121}
{"conformer": "5", "shape": "H7-N1-C2-C3 -58°; N1-C2-C3-O4 -180°; C2-C3-O4-C5 -179°; C3-O4-C5-O6 69°; O4-C5-O6-H15 66°", "relative_energy_ev": 0.129}

15
NCCOCO conformer 1, 0.000 eV
N 1.35 0.81 -0.20
C 0.62 0.02 -1.20
C -0.25 -1.05 -0.55
O -1.44 -0.57 0.02
C -1.32 0.01 1.30
O -0.96 1.35 1.29
H 2.06 0.24 0.24
H 1.83 1.58 -0.65
H 1.29 -0.48 -1.91
H -0.02 0.69 -1.77
H -0.55 -1.76 -1.32
H 0.34 -1.59 0.19
H -0.60 -0.59 1.88
H -2.30 -0.05 1.76
H -0.06 1.38 0.91

15
NCCOCO conformer 2, 0.069 eV
N 0.46 1.22 -1.89
C 0.24 -0.20 -1.63
C -0.49 -0.37 -0.32
O 0.37 0.11 0.70
C -0.24 0.16 1.95
O -0.53 -1.10 2.48
H 1.04 1.60 -1.15
H 0.97 1.34 -2.75
H 1.16 -0.80 -1.60
H -0.39 -0.60 -2.43
H -1.41 0.22 -0.33
H -0.73 -1.42 -0.15
H -1.20 0.68 1.89
H 0.44 0.72 2.59
H 0.30 -1.55 2.64

15
NCCOCO conformer 3, 0.087 eV
N -2.17 -0.69 0.45
C -0.98 -0.65 1.28
C 0.32 -0.42 0.54
O 0.24 0.85 -0.09
C 1.38 1.16 -0.84
O 1.53 0.36 -1.98
H -2.10 -1.45 -0.22
H -2.22 0.16 -0.09
H -0.90 -1.59 1.83
H -1.10 0.14 2.02
H 1.17 -0.44 1.23
H 0.48 -1.20 -0.21
H 2.29 1.00 -0.25
H 1.28 2.21 -1.10
H 0.79 0.55 -2.57

15
NCCOCO conformer 4, 0.121 eV
N 0.38 -1.30 1.82
C 1.05 -0.77 0.64
C 0.56 0.63 0.38
O -0.84 0.65 0.10
C -1.14 0.44 -1.25
O -0.77 1.53 -2.06
H 0.61 -2.28 1.96
H -0.62 -1.25 1.69
H 0.91 -1.38 -0.26
H 2.13 -0.73 0.83
H 0.69 1.24 1.28
H 1.11 1.10 -0.44
H -2.21 0.26 -1.28
H -0.60 -0.42 -1.66
H -1.28 2.29 -1.77